Electron affinities of radicals, calculated (isolated molecules, 298.15 K, ±0.02 eV)

radical,anion,electron affinity (eV)
CN(C)[CH]C(=O)OCF,CN(C)[CH-]C(=O)OCF,1.442
CN(C)[CH]C(=O)OCO,CN(C)[CH-]C(=O)OCO,1.442